**Stick-man of single atoms of Mg and O, Mg10O9, computed**

Start (Å):
Mg (1.91, 0.02, 0.04); Mg (0.88, 1.50, 0.06); Mg (-0.84, 1.63, -0.05); Mg (-1.79, 0.11, 0.04); Mg (-0.98, -1.61, 0.10); Mg (0.94, -1.65, -0.07); O (-0.02, -3.61, 0.03); O (0.00, -5.75, -0.06); O (-0.02, -7.50, 0.03); Mg (-4.27, -3.53, -0.00); Mg (-2.62, -3.63, -0.06); Mg (2.71, -3.23, 0.06); Mg (4.47, -2.70, 0.01); O (-3.19, -12.51, 0.08); O (-2.24, -11.09, -0.02); O (-1.43, -9.72, 0.09); O (1.34, -9.78, 0.08); O (2.18, -11.19, 0.09); O (3.13, -12.57, -0.02)

Relaxed: Mg10O8 and O
Energy released: 58.9 eV, ±2%

Relaxed positions (Å):
Mg 2.72 -1.47 -0.09
Mg 1.46 1.21 -0.05
Mg -1.49 1.75 0.03
Mg -3.17 -0.66 0.11
Mg -2.41 -3.47 0.01
Mg 1.22 -4.12 -0.15
O -0.66 -4.08 -0.12
O 1.13 -6.14 -0.87
O 1.16 -6.10 0.70
Mg -4.41 -6.80 0.34
Mg -0.71 -5.96 -0.04
Mg 2.59 -7.26 -0.07
Mg 4.30 -4.81 -0.06
O -5.95 -7.80 0.57
O -2.53 -6.58 0.10
O -3.35 -5.24 0.15
O 2.90 -9.07 -0.76
O 2.79 -9.09 0.59
O 4.56 -11.12 0.05

Heated to 2200 K, 1.5 ps at each temperature: Mg9O9 and Mg